# Bond dissociation enthalpies, calculated (gas phase, 298.15 K, some bonds left out, from a machine-learned potential, ±0.5 kcal/mol)

## CC(C)C1CCCC(Br)O1

{"bond": "C-Br", "radicals_formed": "CC(C)C1CCC[CH]O1 + [Br]", "bond_dissociation_enthalpy_kcal_per_mol": 71.2}
{"bond": "C-C", "radicals_formed": "C[CH]C + BrC1CCC[CH]O1", "bond_dissociation_enthalpy_kcal_per_mol": 87.7}
{"bond": "C-C", "radicals_formed": "[CH3] + C[CH]C1CCCC(Br)O1", "bond_dissociation_enthalpy_kcal_per_mol": 88.7}
{"bond": "C-H", "radicals_formed": "CC(C)[C]1CCCC(Br)O1 + [H]", "bond_dissociation_enthalpy_kcal_per_mol": 96.2}
{"bond": "C-H", "radicals_formed": "C[C](C)C1CCCC(Br)O1 + [H]", "bond_dissociation_enthalpy_kcal_per_mol": 97.5}
{"bond": "C-H", "radicals_formed": "CC(C)C1CCC[C](Br)O1 + [H]", "bond_dissociation_enthalpy_kcal_per_mol": 97.6}
{"bond": "C-H", "radicals_formed": "CC(C)C1C[CH]CC(Br)O1 + [H]", "bond_dissociation_enthalpy_kcal_per_mol": 99.4}
{"bond": "C-H", "radicals_formed": "CC(C)C1[CH]CCC(Br)O1 + [H]", "bond_dissociation_enthalpy_kcal_per_mol": 99.8}
{"bond": "C-H", "radicals_formed": "[CH2]C(C)C1CCCC(Br)O1 + [H]", "bond_dissociation_enthalpy_kcal_per_mol": 101.7}

## CC(C)C1CCCC(C(C)C)O1

{"bond": "C-C", "radicals_formed": "C[CH]C + CC(C)C1CCC[CH]O1", "bond_dissociation_enthalpy_kcal_per_mol": 86.4}
{"bond": "C-C", "radicals_formed": "[CH3] + C[CH]C1CCCC(C(C)C)O1", "bond_dissociation_enthalpy_kcal_per_mol": 89.2}
{"bond": "C-H", "radicals_formed": "CC(C)[C]1CCCC(C(C)C)O1 + [H]", "bond_dissociation_enthalpy_kcal_per_mol": 95.4}
{"bond": "C-H", "radicals_formed": "C[C](C)C1CCCC(C(C)C)O1 + [H]", "bond_dissociation_enthalpy_kcal_per_mol": 98.2}
{"bond": "C-H", "radicals_formed": "CC(C)C1C[CH]CC(C(C)C)O1 + [H]", "bond_dissociation_enthalpy_kcal_per_mol": 98.6}
{"bond": "C-H", "radicals_formed": "CC(C)C1[CH]CCC(C(C)C)O1 + [H]", "bond_dissociation_enthalpy_kcal_per_mol": 100.3}
{"bond": "C-H", "radicals_formed": "[CH2]C(C)C1CCCC(C(C)C)O1 + [H]", "bond_dissociation_enthalpy_kcal_per_mol": 101.6}

## CC(C)C1CCCC(C(F)(F)F)O1

{"bond": "C-C", "radicals_formed": "C[CH]C + FC(F)(F)C1CCC[CH]O1", "bond_dissociation_enthalpy_kcal_per_mol": 87.2}
{"bond": "C-C", "radicals_formed": "[CH3] + C[CH]C1CCCC(C(F)(F)F)O1", "bond_dissociation_enthalpy_kcal_per_mol": 89.0}
{"bond": "C-H", "radicals_formed": "CC(C)C1CCC[C](C(F)(F)F)O1 + [H]", "bond_dissociation_enthalpy_kcal_per_mol": 95.6}
{"bond": "C-H", "radicals_formed": "CC(C)[C]1CCCC(C(F)(F)F)O1 + [H]", "bond_dissociation_enthalpy_kcal_per_mol": 95.8}
{"bond": "C-C", "radicals_formed": "CC(C)C1CCC[CH]O1 + F[C](F)F", "bond_dissociation_enthalpy_kcal_per_mol": 96.5}
{"bond": "C-H", "radicals_formed": "C[C](C)C1CCCC(C(F)(F)F)O1 + [H]", "bond_dissociation_enthalpy_kcal_per_mol": 97.7}
{"bond": "C-H", "radicals_formed": "CC(C)C1C[CH]CC(C(F)(F)F)O1 + [H]", "bond_dissociation_enthalpy_kcal_per_mol": 99.1}
{"bond": "C-H", "radicals_formed": "CC(C)C1[CH]CCC(C(F)(F)F)O1 + [H]", "bond_dissociation_enthalpy_kcal_per_mol": 100.4}
{"bond": "C-H", "radicals_formed": "CC(C)C1CC[CH]C(C(F)(F)F)O1 + [H]", "bond_dissociation_enthalpy_kcal_per_mol": 101.4}
{"bond": "C-H", "radicals_formed": "[CH2]C(C)C1CCCC(C(F)(F)F)O1 + [H]", "bond_dissociation_enthalpy_kcal_per_mol": 101.8}
{"bond": "C-F", "radicals_formed": "CC(C)C1CCCC([C](F)F)O1 + [F]", "bond_dissociation_enthalpy_kcal_per_mol": 127.7}

## CC(C)C1CCCC(CO)O1

{"bond": "C-C", "radicals_formed": "C[CH]C + OCC1CCC[CH]O1", "bond_dissociation_enthalpy_kcal_per_mol": 86.6}
{"bond": "C-C", "radicals_formed": "CC(C)C1CCC[CH]O1 + [CH2]O", "bond_dissociation_enthalpy_kcal_per_mol": 86.9}
{"bond": "C-C", "radicals_formed": "[CH3] + C[CH]C1CCCC(CO)O1", "bond_dissociation_enthalpy_kcal_per_mol": 88.9}
{"bond": "C-H", "radicals_formed": "CC(C)C1CCCC([CH]O)O1 + [H]", "bond_dissociation_enthalpy_kcal_per_mol": 95.4}
{"bond": "C-H", "radicals_formed": "CC(C)[C]1CCCC(CO)O1 + [H]", "bond_dissociation_enthalpy_kcal_per_mol": 95.6}
{"bond": "C-H", "radicals_formed": "CC(C)C1CCC[C](CO)O1 + [H]", "bond_dissociation_enthalpy_kcal_per_mol": 96.3}
{"bond": "C-O", "radicals_formed": "[CH2]C1CCCC(C(C)C)O1 + [OH]", "bond_dissociation_enthalpy_kcal_per_mol": 96.7}
{"bond": "C-H", "radicals_formed": "C[C](C)C1CCCC(CO)O1 + [H]", "bond_dissociation_enthalpy_kcal_per_mol": 97.5}
{"bond": "C-H", "radicals_formed": "CC(C)C1C[CH]CC(CO)O1 + [H]", "bond_dissociation_enthalpy_kcal_per_mol": 98.9}
{"bond": "C-H", "radicals_formed": "CC(C)C1[CH]CCC(CO)O1 + [H]", "bond_dissociation_enthalpy_kcal_per_mol": 100.6}
{"bond": "C-H", "radicals_formed": "CC(C)C1CC[CH]C(CO)O1 + [H]", "bond_dissociation_enthalpy_kcal_per_mol": 100.7}
{"bond": "C-H", "radicals_formed": "[CH2]C(C)C1CCCC(CO)O1 + [H]", "bond_dissociation_enthalpy_kcal_per_mol": 101.7}
{"bond": "O-H", "radicals_formed": "CC(C)C1CCCC(C[O])O1 + [H]", "bond_dissociation_enthalpy_kcal_per_mol": 106.6}